# Computed torsional profiles (isolated molecules, the rest relaxed at each angle, atoms numbered as in the SMILES, hydrogens last, machine-learned potential, ±0.004 eV)

## C/N=C/O

N2-C3-O4-H9 angle (degrees)  relative energy (eV)
0                            0.000
30                           0.097
60                           0.298
90                           0.417
120                          0.373
150                          0.267
180                          0.219
210                          0.267
240                          0.373
270                          0.417
300                          0.298
330                          0.097

## CBCO

C1-B2-C3-O4 angle (degrees)  relative energy (eV)
0                            0.000
30                           0.051
60                           0.192
90                           0.248
120                          0.191
150                          0.084
180                          0.041
210                          0.084
240                          0.191
270                          0.248
300                          0.192
330                          0.051

## COc1ccc(C2C=CC=CC=C2)cc1

C1-O2-C3-C4 angle (degrees)  relative energy (eV)
0                            0.000
30                           0.047
60                           0.120
90                           0.133
120                          0.120
150                          0.053
180                          0.005
210                          0.053
240                          0.120
270                          0.133
300                          0.120
330                          0.047